# Bond strengths of C=CCCN=C=O, computed (gas phase, 298.15 K, ±1.8 kJ/mol)

bond  radicals formed        bond dissociation enthalpy (kJ/mol)
C-C   [CH]=C + [CH2]CN=C=O   427.5
C-C   [CH2]C=C + [CH2]N=C=O  293.3
C-N   [CH2]CC=C + [N]=C=O    388.8
C-H   [CH]=CCCN=C=O + [H]    466.2
C-H   C=[C]CCN=C=O + [H]     452.6
C-H   C=C[CH]CN=C=O + [H]    365.8
C-H   C=CC[CH]N=C=O + [H]    387.6